Computed torsional energies (gas phase, the rest relaxed at each angle, atoms numbered as in the SMILES, hydrogens last, from a machine-learned potential, ±0.1 kcal/mol):

**C=C[C@@H]1CC[C@@H](CC#N)C1=O**

C5-C6-C7-C8 angle (degrees),torsional energy (kcal/mol)
-150,2.8
-120,3.0
-90,1.0
-60,0.0
-30,1.6
0,2.7
30,0.9
60,0.0
90,3.1
120,6.6
150,5.9
180,2.9

**C1=CC[C@@H](c2ccco2)CC1**

C3-C4-C5-C6 angle (degrees),torsional energy (kcal/mol)
-150,1.8
-120,1.8
-90,2.7
-60,2.7
-30,1.0
0,0.0
30,0.4
60,1.5
90,2.3
120,1.5
150,1.1
180,2.0

**C#C[C@@H]1O[C@@H]1c1ccncc1**

O4-C5-C6-C7 angle (degrees),torsional energy (kcal/mol)
-150,1.4
-120,2.8
-90,4.1
-60,3.1
-30,0.5
0,0.1
30,1.3
60,2.7
90,4.0
120,2.9
150,0.5
180,0.1

**FC(F)C(Cl)Cl**

F1-C2-C4-Cl5 angle (degrees),torsional energy (kcal/mol)
-150,1.9
-120,4.5
-90,2.0
-60,0.8
-30,4.1
0,7.9
30,4.1
60,0.8
90,2.0
120,4.5
150,1.9
180,0.0

**COC(=O)/C=C/Br**

O2-C3-C5-C6 angle (degrees),torsional energy (kcal/mol)
-150,1.2
-120,4.2
-90,6.2
-60,4.1
-30,1.4
0,0.4
30,1.4
60,4.1
90,6.2
120,4.2
150,1.2
180,0.0